Enthalpies of isomers of C13H18Cl2FN3O, computed (gas phase, 298.15 K, ±0.3 kcal/mol)

isomer: enthalpy above the lowest of these (kcal/mol)
CC(C)[C@@H]1C[C@H](F)N(CNc2c(Cl)ccc(Cl)c2O)N1: 0.3
CC(C)[C@@H]1C[C@@H](F)N(CNc2c(Cl)ccc(Cl)c2O)N1: 0.0